# Bond strengths (computed, gas phase, 298.15 K, some bonds left out, ±0.02 eV)

## C=CC(O)C(=O)OC

bond: radicals formed, bond dissociation enthalpy (eV)
C-H: C=C[C](O)C(=O)OC + [H] (hydrogen atom), 3.154
C-C: C=C[CH]O + CO[C]=O, 3.236
C-O: C=C[CH]C(=O)OC + [OH] (hydroxyl radical), 3.347
C-C: [CH]=C (vinyl radical) + COC(=O)[CH]O, 3.722
C-O: C=CC(O)C([O])=O + [CH3] (methyl radical), 3.940
C-H: [CH2]OC(=O)C(O)C=C + [H] (hydrogen atom), 4.340
C-H: C=[C]C(O)C(=O)OC + [H] (hydrogen atom), 4.791
O-H: C=CC([O])C(=O)OC + [H] (hydrogen atom), 4.818
C-H: [CH]=CC(O)C(=O)OC + [H] (hydrogen atom), 4.857

## COC(=O)C=CC(=O)O

C-O: [CH3] (methyl radical) + [O]C(=O)C=CC(=O)O, 3.871
C-O: C[O] (methoxy radical) + O=[C]C=CC(=O)O, 3.899
C-O: COC(=O)C=C[C]=O + [OH] (hydroxyl radical), 4.295
C-H: [CH2]OC(=O)C=CC(=O)O + [H] (hydrogen atom), 4.304
C-C: [CH]=CC(=O)OC + O=[C]O, 4.521
C-C: CO[C]=O + [CH]=CC(=O)O, 4.559
O-H: COC(=O)C=CC([O])=O + [H] (hydrogen atom), 4.787
C-H: COC(=O)[C]=CC(=O)O + [H] (hydrogen atom), 4.897
C-H: COC(=O)C=[C]C(=O)O + [H] (hydrogen atom), 4.902

## OCC=CC=CC1CO1

C-O: [OH] (hydroxyl radical) + [CH2]C=CC=CC1CO1, 3.251
C-H: O[CH]C=CC=CC1CO1 + [H] (hydrogen atom), 3.262
C-H: OCC=CC=C[C]1CO1 + [H] (hydrogen atom), 3.818
C-C: [CH2]O + [CH]=CC=CC1CO1, 4.308
C-H: OCC=CC=CC1[CH]O1 + [H] (hydrogen atom), 4.473
C-H: OCC=C[C]=CC1CO1 + [H] (hydrogen atom), 4.551
O-H: [O]CC=CC=CC1CO1 + [H] (hydrogen atom), 4.591
C-C: [CH]=CC=CCO + [CH]1CO1, 4.730
C-H: OCC=[C]C=CC1CO1 + [H] (hydrogen atom), 4.767
C-H: OC[C]=CC=CC1CO1 + [H] (hydrogen atom), 4.789
C-H: OCC=CC=[C]C1CO1 + [H] (hydrogen atom), 4.810
C-C: [CH]=CCO + [CH]=CC1CO1, 5.127

## FC(F)c1cc[nH]n1

C-H: F[C](F)c1cc[nH]n1 + [H] (hydrogen atom), 4.247
N-H: FC(F)C1=N[N]C=C1 + [H] (hydrogen atom), 4.811
C-F: [F] (fluorine atom) + F[CH]c1cc[nH]n1, 4.812
C-C: F[CH]F + [c]1cc[nH]n1, 4.831
C-H: FC(F)c1c[c][nH]n1 + [H] (hydrogen atom), 5.204
C-H: FC(F)c1[c]c[nH]n1 + [H] (hydrogen atom), 5.286

## O=CCCC(=O)[N+](=O)[O-]

C-N: O=[C]CCC=O + O=[N+][O-], 2.244
C-C: [CH2]C=O + [CH2]C(=O)[N+](=O)[O-], 3.379
C-C: [CH]=O (formyl radical) + [CH2]CC(=O)[N+](=O)[O-], 3.657
C-H: O=[C]CCC(=O)[N+](=O)[O-] + [H] (hydrogen atom), 3.943
C-H: O=C[CH]CC(=O)[N+](=O)[O-] + [H] (hydrogen atom), 4.017
C-H: O=CC[CH]C(=O)[N+](=O)[O-] + [H] (hydrogen atom), 4.044

## Cc1ccccc1C

C-H: [CH2]c1ccccc1C + [H] (hydrogen atom), 3.883
C-C: [CH3] (methyl radical) + Cc1[c]cccc1, 4.473
C-H: Cc1[c]cccc1C + [H] (hydrogen atom), 4.871
C-H: Cc1c[c]ccc1C + [H] (hydrogen atom), 4.889

## N#Cc1csc(F)n1

C-H: N#Cc1[c]sc(F)n1 + [H] (hydrogen atom), 5.212
C-F: N#Cc1cs[c]n1 + [F] (fluorine atom), 5.335
C-C: [C]#N + Fc1n[c]cs1, 5.738

## CSC=CC#N

C-S: [CH3] (methyl radical) + N#CC=C[S], 3.023
C-S: C[S] + [CH]=CC#N, 3.836
C-H: [CH2]SC=CC#N + [H] (hydrogen atom), 4.109
C-H: CS[C]=CC#N + [H] (hydrogen atom), 4.558
C-H: CSC=[C]C#N + [H] (hydrogen atom), 4.650
C-C: [CH]=CSC + [C]#N, 5.774